Computed isomers (gas phase, 298.15 K)

C8H11F3O2 (±0.2 kcal/mol):

| isomer | ΔH relative to the lowest isomer listed (kcal/mol) |
| --- | --- |
| COC/C=C(\OC(F)(F)F)C1CC1 | 0.0 |
| COC/C=C(/OC(F)(F)F)C1CC1 | 1.4 |

C12H20S (±0.2 kcal/mol):

| isomer | ΔH relative to the lowest isomer listed (kcal/mol) |
| --- | --- |
| C1CC[C@H]2[C@H](C1)C[C@@H]1CCSC[C@@H]12 | 0.0 |
| C1CC[C@H]2[C@H](C1)C[C@H]1CCSC[C@H]12 | 1.9 |
| C1CC[C@H]2[C@@H](C1)C[C@H]1CCSC[C@H]12 | 3.9 |
| C1CC[C@H]2[C@H](C1)C[C@@H]1CCSC[C@H]12 | 6.4 |

C4H2F3N3O (±0.5 kcal/mol):

| isomer | ΔH relative to the lowest isomer listed (kcal/mol) |
| --- | --- |
| O=Cc1nc(C(F)(F)F)n[nH]1 | 0.0 |
| O=C(c1nnc[nH]1)C(F)(F)F | 5.9 |
| Oc1nncnc1C(F)(F)F | 13.5 |
| FC(F)(F)Oc1ccnnn1 | 31.9 |
| FC(F)(F)Oc1cnnnc1 | 37.3 |

C6H8O2 (±0.4 kcal/mol):

| isomer | ΔH relative to the lowest isomer listed (kcal/mol) |
| --- | --- |
| C=C[C@H]1COC(=O)C1 | 0.0 |
| C#CCCCOC=O | 30.9 |

C6H7NO4S (±0.2 kcal/mol):

| isomer | ΔH relative to the lowest isomer listed (kcal/mol) |
| --- | --- |
| COC(=O)[C@H]1C(=O)NC(=O)[C@@H]1S | 0.0 |
| COC(=O)[C@H]1C(=O)NC(=O)[C@H]1S | 1.7 |

C12H16FN (±0.2 kcal/mol):

| isomer | ΔH relative to the lowest isomer listed (kcal/mol) |
| --- | --- |
| FC[C@@H]1CC[C@@H](c2ccncc2)CC1 | 0.0 |
| FC[C@@H]1CC[C@H](c2ccncc2)CC1 | 1.8 |

C19H23N3O2 (±0.3 kcal/mol):

| isomer | ΔH relative to the lowest isomer listed (kcal/mol) |
| --- | --- |
| CC(C)(C)[C@H]1CC[C@H]([C@H](O)c2ccc3c[nH]nc3c2)c2nocc21 | 0.0 |
| CC(C)(C)[C@H]1CC[C@@H]([C@H](O)c2ccc3c[nH]nc3c2)c2nocc21 | 0.6 |
| CC(C)(C)[C@H]1CC[C@H]([C@@H](O)c2ccc3c[nH]nc3c2)c2nocc21 | 0.9 |
| CC(C)(C)[C@H]1CC[C@@H]([C@@H](O)c2ccc3c[nH]nc3c2)c2nocc21 | 0.9 |

C7H10O3 (±0.2 kcal/mol):

| isomer | ΔH relative to the lowest isomer listed (kcal/mol) |
| --- | --- |
| CO/C(=C/C(=O)O)C1CC1 | 0.0 |
| CO/C(=C\C(=O)O)C1CC1 | 6.6 |